## Calculated reaction thermochemistry (isolated molecules, 298.15 K, ±2 to 5 kJ/mol)

reaction: heat of reaction (kJ/mol)
NCC1CC(=O)N(C2CC2)C1 + methane, C -> CC1CC(=O)N(C2CC2)C1 + methylamine, CN: 20
Cc1ccc2cccc(C(N)=O)c2c1 + nitric acid, O[N+](=O)[O-] -> Cc1cc2c(C(N)=O)cccc2cc1[N+](=O)[O-] + water, O: -117
c1cc(COC2CCc3cnccc3CCO2)ncn1 + chlorine, ClCl -> Clc1nccc(COC2CCc3cnccc3CCO2)n1 + hydrogen chloride, Cl: -134
CC(C)(C)C1CC(O)CCC1C(=O)O -> CC(C)(C)C1CCCC(O)C1 + carbon dioxide, O=C=O: -32
Cc1ccc(C2C=CNC=C2)cc1 + hydrogen bromide, Br -> Cc1ccc(C2C=CNC(Br)C2)cc1: -68
C=CC(OC(=O)COC(C)=O)C(F)F + water, O -> CC(=O)OCC(=O)OC(CCO)C(F)F: -43
CSC(=O)C(=O)O + methane, C -> CSC(C)=O + formic acid, O=CO: 5
O=C(O)c1ccc(S)s1 + methane, C -> Cc1ccc(S)s1 + formic acid, O=CO: 37
CC(C)c1cc2ccc(C(F)(F)F)cc2o1 + chlorine, ClCl -> CC(C)c1cc2ccc(C(F)(F)F)c(Cl)c2o1 + hydrogen chloride, Cl: -104
O=Cc1ccc2ccoc2c1 + chlorine, ClCl -> O=Cc1cc(Cl)c2ccoc2c1 + hydrogen chloride, Cl: -121
C=CC1C=CCOO1 + 1,3-butadiene, C=CC=C -> C1=CCC(C2C=CCOO2)CC1: -172
C=CC1(C)CCCC1 + hydrogen bromide, Br -> CC(Br)C1(C)CCCC1: -81